## Isomers (calculated, gas phase, 298.15 K)

### C7H12O (±1.5 kJ/mol)

| isomer | relative enthalpy (kJ/mol) |
| --- | --- |
| CC1=CCC[C@H]1CO | 0 |
| OCC[C@H]1C=CCC1 | 22 |
| CCC1=C[C@H](CO)C1 | 102 |
| CC1=C[C@H](CCO)C1 | 104 |
| CC[C@H]1C=C(OC)C1 | 120 |
| COC[C@H]1C=C(C)C1 | 142 |

### C8H11NO2 (±0.9 kJ/mol)

| isomer | relative enthalpy (kJ/mol) |
| --- | --- |
| C=C(C)/C=C/[C@H](C=O)C(N)=O | 0 |
| C=C(C)/C=C\[C@H](C=O)C(N)=O | 12 |

### C15H14O3 (±1.2 kJ/mol)

| isomer | relative enthalpy (kJ/mol) |
| --- | --- |
| O=C(/C=C/[C@H](O)Cc1ccccc1)c1ccco1 | 0 |
| O=C(/C=C\[C@H](O)Cc1ccccc1)c1ccco1 | 1 |

### C14H14 (±1 kJ/mol)

| isomer | relative enthalpy (kJ/mol) |
| --- | --- |
| Cc1ccc([C@@H]2[C@H]3C=CC=C[C@H]32)cc1 | 0 |
| Cc1ccc([C@H]2[C@H]3C=CC=C[C@H]32)cc1 | 8 |

### C16H24N2O3 (±1.3 kJ/mol)

| isomer | relative enthalpy (kJ/mol) |
| --- | --- |
| COC(=O)c1cn[nH]c1CCC[C@H]1CC[C@H]2COCC[C@@H]12 | 0 |
| COC(=O)c1cn[nH]c1CCC[C@H]1CC[C@@H]2COCC[C@H]12 | 1 |
| COC(=O)c1cn[nH]c1CCC[C@H]1CC[C@H]2COCC[C@H]12 | 3 |
| COC(=O)c1cn[nH]c1CCC[C@H]1CC[C@@H]2COCC[C@@H]12 | 31 |

### C8H16N2O2S2 (±1 kJ/mol)

| isomer | relative enthalpy (kJ/mol) |
| --- | --- |
| NS(=O)(=O)[C@H]1CCCN[C@@H]2CCS[C@@H]21 | 0 |
| NS(=O)(=O)[C@H]1CCCN[C@H]2CCS[C@@H]12 | 6 |
| NS(=O)(=O)[C@H]1CCCN[C@H]2CCS[C@H]12 | 9 |
| NS(=O)(=O)[C@H]1CCCN[C@@H]2CCS[C@H]21 | 12 |

### C9H12N2O4S (±3 kJ/mol)

| isomer | relative enthalpy (kJ/mol) |
| --- | --- |
| CN(CC(=O)O)c1cccc(S(N)(=O)=O)c1 | 0 |
| COC(=O)c1cccc(S(=O)(=O)NCN)c1 | 15 |
| COCNS(=O)(=O)c1cccc(C(N)=O)c1 | 21 |
| O=C(O)[C@H]1CC[C@H](SCc2ncon2)OC1 | 82 |
| CC(=O)N[C@H]1[C@H]2[C@@H](S[C@H]1/C=N/O)[C@@H]2C(=O)O | 124 |

### C8H16FNS3 (±1 kJ/mol)

| isomer | relative enthalpy (kJ/mol) |
| --- | --- |
| CSCSC[C@H](CF)[C@H]1CSCN1 | 0 |
| CSCSC[C@H](CF)[C@@H]1CSCN1 | 1 |